# Calculated geometry and vibrations (gas phase, Å, at the energy minimum)

## NC[C@@H]1C=CCC[C@H]1B(O)O, C7H14BNO2

25
NC[C@@H]1C=CCC[C@H]1B(O)O C7H14BNO2
C -2.346 -0.794 -0.759
H 2.602 1.341 0.561
H -0.784 -2.191 -1.267
O 2.220 -0.514 -1.377
H 2.526 1.154 2.178
H -0.645 -0.635 -2.067
C 0.693 1.429 1.294
H 0.628 2.522 1.331
H 0.183 1.043 2.179
B 1.535 -1.101 -0.346
H -2.996 -0.954 -1.622
H 1.591 -2.556 0.951
H -3.497 1.025 -0.212
H -2.700 -1.480 0.017
N 2.064 0.924 1.310
C -2.494 0.620 -0.278
H -0.262 -1.011 0.925
C -1.457 1.390 0.057
C 0.069 -0.605 -0.041
C -0.900 -1.115 -1.119
C -0.030 0.920 0.051
H -1.638 2.414 0.370
H 3.056 -0.959 -1.529
H 0.479 1.349 -0.822
O 2.102 -2.215 0.218

Harmonic vibrations (cm^-1): 63, 96, 123, 137, 172, 211, 248, 276, 318, 323, 426, 435, 488, 499, 516, 550, 561, 656, 684, 724, 823, 830, 878, 904, 944, 980, 988, 996, 1010, 1028, 1041, 1050, 1088, 1106, 1122, 1168, 1181, 1217, 1234, 1276, 1295, 1321, 1339, 1366, 1371, 1380, 1397, 1418, 1427, 1432, 1482, 1498, 1516, 1655, 1702, 2969, 2987, 2993, 3012, 3028, 3056, 3060, 3075, 3134, 3164, 3502, 3594, 3857, 3901
Zero-point energy: 136.2 kcal/mol
Entropy at 298.15 K (vibrations below 60 cm^-1 counted as 60): 431.8 J/(mol K)
Rotational constants (GHz): 1.529, 0.911, 0.666

## C1C[C@@H]2Cc3nnoc3C[C@@H]2CN1, C9H13N3O

26
C1C[C@@H]2Cc3nnoc3C[C@@H]2CN1 C9H13N3O
H 1.459 -0.573 1.325
C 0.793 -0.512 0.457
N 0.431 2.394 0.661
C 1.446 0.442 -0.542
C -0.595 -1.988 -0.940
N -0.968 -2.956 -1.847
C 0.627 -1.935 -0.098
O -2.526 -1.419 -1.801
H -1.190 1.943 1.880
C 1.645 1.815 0.099
H 0.827 0.535 -1.439
H 0.544 -2.651 0.723
H 2.063 2.521 -0.616
C -1.578 -1.062 -0.937
C -0.533 0.090 0.964
H 2.409 0.039 -0.862
H 1.506 -2.216 -0.679
H -0.917 -0.557 1.759
N -2.072 -2.672 -2.368
H -1.448 1.035 -0.780
H 2.368 1.719 0.915
H 0.366 1.357 2.448
H -2.597 0.310 0.329
H -0.187 2.689 -0.083
C -0.257 1.477 1.559
C -1.615 0.176 -0.127

Harmonic vibrations (cm^-1): 64, 139, 181, 236, 269, 287, 317, 327, 364, 410, 484, 501, 594, 604, 629, 660, 690, 711, 746, 773, 837, 856, 872, 919, 942, 974, 994, 1002, 1023, 1045, 1080, 1118, 1137, 1168, 1178, 1205, 1209, 1234, 1246, 1270, 1288, 1302, 1324, 1337, 1357, 1365, 1376, 1391, 1407, 1412, 1425, 1449, 1482, 1484, 1493, 1496, 1498, 1503, 1681, 3013, 3020, 3021, 3025, 3033, 3039, 3040, 3071, 3081, 3084, 3088, 3095, 3530
Zero-point energy: 139.4 kcal/mol
Entropy at 298.15 K (vibrations below 60 cm^-1 counted as 60): 407.4 J/(mol K)
Rotational constants (GHz): 1.858, 0.568, 0.506